# Calculated tautomeric equilibria (isolated molecules, 298.15 K, machine-learned potential, ±1.5 kJ/mol)

| tautomer A | tautomer B | ΔH (A to B) (kJ/mol) | ΔG (A to B) (kJ/mol) |
| --- | --- | --- | --- |
| CNC(=O)CN(C)C | CN=C(O)CN(C)C | 54.2 | 55.7 |
| CNC(=O)CN(C)C | CNC(O)=CN(C)C | 91.5 | 94.0 |
| C=COC(=O)C[SiH3] | C=COC(O)=C[SiH3] | 97.8 | 98.1 |